## Conformers (computed, isolated molecules, atoms numbered as in the SMILES, hydrogens last, ±0.004 eV)

### COC[C@@H]1C[C@H]1/C=C\C(F)F

| conformer | shape | energy above the lowest (eV) |
| --- | --- | --- |
| 1 | C1-O2-C3-C4 176°; O2-C3-C4-C5 150°; C5-C6-C7-C8 120°; C7-C8-C9-F10 133° | 0.000 |
| 2 | C1-O2-C3-C4 78°; O2-C3-C4-C5 148°; C5-C6-C7-C8 136°; C7-C8-C9-F10 129° | 0.044 |
| 3 | C1-O2-C3-C4 179°; O2-C3-C4-C5 35°; C5-C6-C7-C8 -47°; C7-C8-C9-F10 -133° | 0.069 |
| 4 | C1-O2-C3-C4 -176°; O2-C3-C4-C5 39°; C5-C6-C7-C8 145°; C7-C8-C9-F10 131° | 0.079 |

### COC[C@@H]1C[C@@H]1/C=C/C=O

| conformer | shape | energy above the lowest (eV) |
| --- | --- | --- |
| 1 | C1-O2-C3-C4 179°; O2-C3-C4-C5 16°; C5-C6-C7-C8 150°; C7-C8-C9-O10 -179° | 0.000 |
| 2 | C1-O2-C3-C4 -180°; O2-C3-C4-C5 -88°; C5-C6-C7-C8 149°; C7-C8-C9-O10 -180° | 0.028 |
| 3 | C1-O2-C3-C4 -71°; O2-C3-C4-C5 168°; C5-C6-C7-C8 147°; C7-C8-C9-O10 -179° | 0.033 |
| 4 | C1-O2-C3-C4 -178°; O2-C3-C4-C5 -81°; C5-C6-C7-C8 8°; C7-C8-C9-O10 179° | 0.073 |
| 5 | C1-O2-C3-C4 69°; O2-C3-C4-C5 142°; C5-C6-C7-C8 13°; C7-C8-C9-O10 180° | 0.083 |

### COC[C@@H]1C[C@@H]1/C=C\C=O

| conformer | shape | energy above the lowest (eV) |
| --- | --- | --- |
| 1 | C1-O2-C3-C4 178°; O2-C3-C4-C5 15°; C5-C6-C7-C8 154°; C7-C8-C9-O10 179° | 0.000 |
| 2 | C1-O2-C3-C4 -176°; O2-C3-C4-C5 152°; C5-C6-C7-C8 -149°; C7-C8-C9-O10 177° | 0.010 |
| 3 | C1-O2-C3-C4 -180°; O2-C3-C4-C5 -88°; C5-C6-C7-C8 153°; C7-C8-C9-O10 180° | 0.021 |
| 4 | C1-O2-C3-C4 178°; O2-C3-C4-C5 150°; C5-C6-C7-C8 59°; C7-C8-C9-O10 -180° | 0.044 |

### COC[C@@H]1C[C@H]1/C=C/C=O

| conformer | shape | energy above the lowest (eV) |
| --- | --- | --- |
| 1 | C1-O2-C3-C4 180°; O2-C3-C4-C5 34°; C5-C6-C7-C8 -146°; C7-C8-C9-O10 -180° | 0.000 |
| 2 | C1-O2-C3-C4 177°; O2-C3-C4-C5 149°; C5-C6-C7-C8 21°; C7-C8-C9-O10 -180° | 0.058 |
| 3 | C1-O2-C3-C4 67°; O2-C3-C4-C5 139°; C5-C6-C7-C8 29°; C7-C8-C9-O10 -179° | 0.085 |
| 4 | C1-O2-C3-C4 69°; O2-C3-C4-C5 -93°; C5-C6-C7-C8 39°; C7-C8-C9-O10 1° | 0.190 |

### COC[C@@H]1C[C@H]1/C=C\C=O

| conformer | shape | energy above the lowest (eV) |
| --- | --- | --- |
| 1 | C1-O2-C3-C4 -180°; O2-C3-C4-C5 34°; C5-C6-C7-C8 -148°; C7-C8-C9-O10 -179° | 0.000 |
| 2 | C1-O2-C3-C4 -66°; O2-C3-C4-C5 161°; C5-C6-C7-C8 -155°; C7-C8-C9-O10 -5° | 0.015 |
| 3 | C1-O2-C3-C4 177°; O2-C3-C4-C5 148°; C5-C6-C7-C8 147°; C7-C8-C9-O10 177° | 0.084 |
| 4 | C1-O2-C3-C4 179°; O2-C3-C4-C5 150°; C5-C6-C7-C8 -50°; C7-C8-C9-O10 179° | 0.117 |
| 5 | C1-O2-C3-C4 179°; O2-C3-C4-C5 36°; C5-C6-C7-C8 -50°; C7-C8-C9-O10 179° | 0.126 |

### COC[C@@H]1C[C@@H]1/C=C\CCO

| conformer | shape | energy above the lowest (eV) |
| --- | --- | --- |
| 1 | C1-O2-C3-C4 77°; O2-C3-C4-C5 146°; C5-C6-C7-C8 170°; C7-C8-C9-C10 95°; C8-C9-C10-O11 -67°; hydrogen bond O11-H···O2 2.02 Å | 0.000 |
| 2 | C1-O2-C3-C4 -175°; O2-C3-C4-C5 44°; C5-C6-C7-C8 -168°; C7-C8-C9-C10 107°; C8-C9-C10-O11 -60°; hydrogen bond O11-H···O2 2.21 Å | 0.142 |
| 3 | C1-O2-C3-C4 179°; O2-C3-C4-C5 151°; C5-C6-C7-C8 65°; C7-C8-C9-C10 106°; C8-C9-C10-O11 -62° | 0.154 |
| 4 | C1-O2-C3-C4 180°; O2-C3-C4-C5 157°; C5-C6-C7-C8 -159°; C7-C8-C9-C10 134°; C8-C9-C10-O11 65° | 0.174 |
| 5 | C1-O2-C3-C4 179°; O2-C3-C4-C5 156°; C5-C6-C7-C8 -161°; C7-C8-C9-C10 129°; C8-C9-C10-O11 179° | 0.190 |